Conformers, computed (isolated molecules, atoms numbered as in the SMILES, hydrogens last, from a machine-learned potential, ±0.4 kJ/mol):

C=CO[C@H](C=O)/C=C\Cl

conformer	shape	energy above the lowest (kJ/mol)
1	C1-C2-O3-C4 -1°; C2-O3-C4-C5 -161°; O3-C4-C5-O6 -158°; O3-C4-C7-C8 -137°	0.0
2	C1-C2-O3-C4 -1°; C2-O3-C4-C5 -70°; O3-C4-C5-O6 151°; O3-C4-C7-C8 -147°	1.0
3	C1-C2-O3-C4 2°; C2-O3-C4-C5 -78°; O3-C4-C5-O6 -5°; O3-C4-C7-C8 -150°	3.6
4	C1-C2-O3-C4 -167°; C2-O3-C4-C5 -165°; O3-C4-C5-O6 -150°; O3-C4-C7-C8 -113°	6.7

CC(=O)OCC=C=COc1ccccc1

conformer	shape	energy above the lowest (kJ/mol)
1	C1-C2-O4-C5 -180°; C2-O4-C5-C6 -77°; O4-C5-C6-C7 -115°; C7-C8-O9-C10 -143°; C8-O9-C10-C11 25°	0.0
2	C1-C2-O4-C5 179°; C2-O4-C5-C6 -176°; O4-C5-C6-C7 -125°; C7-C8-O9-C10 -144°; C8-O9-C10-C11 -157°	2.2
3	C1-C2-O4-C5 -178°; C2-O4-C5-C6 -175°; O4-C5-C6-C7 -125°; C7-C8-O9-C10 -143°; C8-O9-C10-C11 -158°	2.2
4	C1-C2-O4-C5 -179°; C2-O4-C5-C6 176°; O4-C5-C6-C7 127°; C7-C8-O9-C10 -146°; C8-O9-C10-C11 -156°	2.6
5	C1-C2-O4-C5 180°; C2-O4-C5-C6 -179°; O4-C5-C6-C7 -1°; C7-C8-O9-C10 -145°; C8-O9-C10-C11 -158°	4.1

CC(C)[C@]12CCC[C@H]1C[C@H]1CCCCC[C@H]12

conformer	shape	energy above the lowest (kJ/mol)
1	C1-C2-C4-C5 -73°	0.0
2	C1-C2-C4-C5 56°	3.6
3	C1-C2-C4-C5 -62°	4.7
4	C1-C2-C4-C5 61°	10.1

CC(C)[C@]12CCC[C@H]1C[C@@H]1CCCCC[C@H]12

conformer	shape	energy above the lowest (kJ/mol)
1	C1-C2-C4-C5 51°	0.0
2	C1-C2-C4-C5 -65°	0.1
3	C1-C2-C4-C5 -69°	0.1
4	C1-C2-C4-C5 166°	0.7
5	C1-C2-C4-C5 -171°	1.3

CS[C@H]1C[C@@H](S(C)(=O)=O)OC1=O

conformer	shape	energy above the lowest (kJ/mol)
1	C1-S2-C3-C4 -70°; C4-C5-S6-C7 171°	0.0
2	C1-S2-C3-C4 171°; C4-C5-S6-C7 171°	3.4
3	C1-S2-C3-C4 169°; C4-C5-S6-C7 172°	4.4
4	C1-S2-C3-C4 173°; C4-C5-S6-C7 71°	9.0
5	C1-S2-C3-C4 62°; C4-C5-S6-C7 170°	9.5

CC(=O)Nc1csc(CN)n1

conformer	shape	energy above the lowest (kJ/mol)
1	C1-C2-N4-C5 179°; C2-N4-C5-C6 0°; S7-C8-C9-N10 -180°; C8-C9-N10-H19 -57°	0.0
2	C1-C2-N4-C5 -179°; C2-N4-C5-C6 0°; S7-C8-C9-N10 179°; C8-C9-N10-H19 -57°	0.5
3	C1-C2-N4-C5 -178°; C2-N4-C5-C6 -1°; S7-C8-C9-N10 -113°; C8-C9-N10-H19 -174°	3.1
4	C1-C2-N4-C5 -178°; C2-N4-C5-C6 -2°; S7-C8-C9-N10 -77°; C8-C9-N10-H19 63°	8.0
5	C1-C2-N4-C5 1°; C2-N4-C5-C6 -3°; S7-C8-C9-N10 -147°; C8-C9-N10-H19 61°	17.2